## Effects of one substituent, computed (isolated molecules, 298.15 K, machine-learned potential, ±1.9 kJ/mol)

### Bond dissociation enthalpy

substituent: molecule, product, bond dissociation enthalpy (kJ/mol)
mercapto: O=Cc1cscc1S, O=Cc1[c]scc1S + [H], 494.7
methyl: Cc1cscc1C=O, Cc1cs[c]c1C=O + [H], 494.1
methylthio: CSc1cscc1C=O, CSc1cs[c]c1C=O + [H], 490.7
hydroxy: O=Cc1cscc1O, O=Cc1[c]scc1O + [H], 493.9
phenyl: O=Cc1cscc1-c1ccccc1, O=Cc1[c]scc1-c1ccccc1 + [H], 498.5
bromo: O=Cc1cscc1Br, O=Cc1[c]scc1Br + [H], 500.1
hydroxymethyl: O=Cc1cscc1CO, O=Cc1[c]scc1CO + [H], 494.4
isopropyl: CC(C)c1cscc1C=O, CC(C)c1cs[c]c1C=O + [H], 493.7

H: C=C=CCN, C=C=[C]CN + [H], 373.2
4-methylphenyl: Cc1ccc(C=C=CCN)cc1, Cc1ccc(C=C=[C]CN)cc1 + [H], 346.7
methyl: CC=C=CCN, CC=C=[C]CN + [H], 371.1
formyl: NCC=C=CC=O, NC[C]=C=CC=O + [H], 362.5
carboxymethyl: NCC=C=CCC(=O)O, NC[C]=C=CCC(=O)O + [H], 371.2
phenoxy: NCC=C=COc1ccccc1, NC[C]=C=COc1ccccc1 + [H], 362.9

### Proton affinity

substituent: molecule, product, proton affinity (kJ/mol)
ethynyl: C#CCNC(=O)NCN, C#CCNC(=[OH+])NCN, 948.6
phenyl: NCNC(=O)NCc1ccccc1, NCNC(=[OH+])NCc1ccccc1, 963.2
amino: NCNC(=O)NCN, NCNC(=[OH+])NCN, 962.3
carboxy: NCNC(=O)NCC(=O)O, NCNC(=[OH+])NCC(=O)O, 922.6
bromo: NCNC(=O)NCBr, NCNC(=[OH+])NCBr, 916.8
fluoro: NCNC(=O)NCF, NCNC(=[OH+])NCF, 919.3
H: CNC(=O)NCN, CNC(=[OH+])NCN, 949.1
methoxycarbonyl: COC(=O)CNC(=O)NCN, COC(=O)CNC(=[OH+])NCN, 951.1